Heats of reaction (computed, gas phase, 298.15 K, from a machine-learned potential, ±0.9 kcal/mol)

reaction: type | reaction enthalpy (kcal/mol)
- CSC1(C(C)(C)P(C)C)CCCCC1N + OO → CP(C)C(C)(C)C1(S(C)=O)CCCCC1N + O: oxidation of the sulfur atom with hydrogen peroxide | -48.9
- CSC1(C(C)(C)P(C)C)CCCCC1N + C → CC + CSC1(C(C)P(C)C)CCCCC1N: exchange of groups with methane | -3.2